**Reaction enthalpies from bond strengths, calculated (isolated molecules, 298.15 K, bond dissociation enthalpies in kcal/mol, from a machine-learned potential, ±0.5 kcal/mol)**

N#CCPCCl + BrBr → ClCPBr + N#CCBr
Broken: P-C in N#CCPCCl 66.7, Br-Br in BrBr 46.0
Formed: P-Br in ClCPBr 68.6, C-Br in N#CCBr 58.0
ΔH = 112.7 - 126.6 = -13.9 kcal/mol